Tautomers (calculated, gas phase, 298.15 K, machine-learned potential, ±3 kJ/mol)

tautomer A,tautomer B,ΔH (A to B) (kJ/mol),ΔG (A to B) (kJ/mol)
CCc1cc2cccc(OC(C)=O)c2[nH]1,C=C(O)Oc1cccc2cc(CC)[nH]c12,102,103
CCc1cccc2cc(C(C)=O)[nH]c12,C=C(O)c1cc2cccc(CC)c2[nH]1,62,64
CCc1cccc2cc(C(C)=O)[nH]c12,C=C(O)C1C=c2cccc(CC)c2=N1,190,192
CCc1cccc2cc(C(C)=O)[nH]c12,CCc1cccc2c1=NC(=C(C)O)C=2,93,96
CCc1cccc2cc(C(C)=O)[nH]c12,CCc1cccc2c1=NC(C(C)=O)C=2,136,136
CN(C)c1cccc2cc(C(=O)O)[nH]c12,CN(C)c1cccc2c1=NC(C(=O)O)C=2,129,129
CN(C)c1cccc2cc(C(=O)O)[nH]c12,CN(C)c1cccc2c1=NC(=C(O)O)C=2,134,135